## Bonds broken and formed, calculated (isolated molecules, 298.15 K, bond dissociation enthalpies in kJ/mol, machine-learned potential, ±2 kJ/mol)

CN(C)C(=O)CCl + F -> CN(C)C(=O)CF + Cl
Broken: C-Cl in CN(C)C(=O)CCl 329.2, F-H in F 570.3
Formed: C-F in CN(C)C(=O)CF 443.9, Cl-H in Cl 431.1
ΔH = 899.5 - 875.0 = 24.5 kJ/mol

CN(C)C(=O)CN + Br -> NBr + CC(=O)N(C)C
Broken: N-C in CN(C)C(=O)CN 348.3, Br-H in Br 364.7
Formed: N-Br in NBr 217.8, C-H in CC(=O)N(C)C 414.4
ΔH = 713.0 - 632.2 = 80.8 kJ/mol

CN(C)C(=O)COc1ccccc1 + ClCl -> CN(C)C(=O)COc1cccc(Cl)c1 + Cl
Broken: C-H in CN(C)C(=O)COc1ccccc1 470.9, Cl-Cl in ClCl 242.0
Formed: C-Cl in CN(C)C(=O)COc1cccc(Cl)c1 404.7, H-Cl in Cl 431.1
ΔH = 712.9 - 835.8 = -122.9 kJ/mol

CN(C)C(=O)Cc1ccc(C#N)cc1 + CCl -> CN(C)C + N#Cc1ccc(CC(=O)Cl)cc1
Broken: N-C in CN(C)C(=O)Cc1ccc(C#N)cc1 382.6, C-Cl in CCl 349.7
Formed: N-C in CN(C)C 329.9, C-Cl in N#Cc1ccc(CC(=O)Cl)cc1 350.3
ΔH = 732.3 - 680.2 = 52.1 kJ/mol

CN(C)C(=O)Cc1ccc(C(F)(F)F)cc1 + Br -> FC(F)(F)c1ccc(CBr)cc1 + CN(C)C=O
Broken: C-C in CN(C)C(=O)Cc1ccc(C(F)(F)F)cc1 304.9, Br-H in Br 364.7
Formed: C-Br in FC(F)(F)c1ccc(CBr)cc1 242.4, C-H in CN(C)C=O 394.6
ΔH = 669.6 - 637.0 = 32.6 kJ/mol

CN(C)C(=O)Cc1ccco1 + ClCl -> CN(C)C(=O)C(Cl)c1ccco1 + Cl
Broken: C-H in CN(C)C(=O)Cc1ccco1 338.9, Cl-Cl in ClCl 242.0
Formed: C-Cl in CN(C)C(=O)C(Cl)c1ccco1 253.4, H-Cl in Cl 431.1
ΔH = 580.9 - 684.5 = -103.6 kJ/mol